Tautomeric equilibria (computed, isolated molecules, 298.15 K, ±1 to 3 kJ/mol)

tautomer A: tautomer B; ΔH (A to B) (kJ/mol); ΔG (A to B) (kJ/mol)
C[Si](C)(C)C(=NO)c1cnncn1: C[Si](C)(C)C(N=O)=C1C=NN=CN1; 61.9; 63.6
C[Si](C)(C)C(=NO)c1cnncn1: C[Si](C)(C)C(N=O)c1cnncn1; 55.6; 54.6
C[Si](C)(C)C(=NO)c1cnncn1: C[Si](C)(C)C(N=O)=C1C=NNC=N1; 80.4; 79.1
O=C(NCCc1ccccc1)NC[N+](=O)[O-]: [O-][N+](O)=CN=C(O)NCCc1ccccc1; 79.0; 81.6
O=C(NCCc1ccccc1)NC[N+](=O)[O-]: O=C(NC=[N+]([O-])O)NCCc1ccccc1; 46.9; 45.4
O=C(NCCc1ccccc1)NC[N+](=O)[O-]: O=[N+]([O-])CNC(O)=NCCc1ccccc1; 77.9; 76.5
O=C(NCCc1ccccc1)NC[N+](=O)[O-]: [O-][N+](O)=CNC(O)=NCCc1ccccc1; 131.6; 127.2
C=C(C)C(O)C(=O)C[N+](=O)[O-]: C=C(C)C(O)C(O)=C=[N+]([O-])O; 201.2; 198.0
C=C(C)C(O)C(=O)C[N+](=O)[O-]: CC(C)=C(O)C(=O)C[N+](=O)[O-]; -21.1; -22.4
C=C(C)C(O)C(=O)C[N+](=O)[O-]: CC(C)=C(O)C(O)=C[N+](=O)[O-]; -16.3; -13.4
C=C(C)C(O)C(=O)C[N+](=O)[O-]: CC(C)C(=O)C(O)=C=[N+]([O-])O; 117.4; 116.4
CPC(C)=O: C=C(O)PC; 50.9; 55.4
CC(=O)Nc1cc2cccc(N(C)C)c2[nH]1: C=C(O)Nc1cc2cccc(N(C)C)c2[nH]1; 110.9; 112.6
CC(=O)Nc1cc2cccc(N(C)C)c2[nH]1: CC(O)=NC1=Nc2c(cccc2N(C)C)C1; 35.6; 39.0
CC(=O)Nc1cc2cccc(N(C)C)c2[nH]1: CC(=O)N=C1Cc2cccc(N(C)C)c2N1; 16.1; 17.6
CC(=O)Nc1cc2cccc(N(C)C)c2[nH]1: C=C(O)N=C1Cc2cccc(N(C)C)c2N1; 108.5; 111.5
NCc1cc2cccc(C=O)c2[nH]1: NCC1=CC2=CC=CC(C=O)C2=N1; 179.9; 175.3
NCc1cc2cccc(C=O)c2[nH]1: NCC1=Cc2cccc(=CO)c2=N1; 95.0; 96.2
COC(=O)CC(=O)CS(C)(=O)=O: COC(=O)CC(O)=CS(C)(=O)=O; 21.5; 23.5
COC(=O)CC(=O)CS(C)(=O)=O: COC(O)=CC(=O)CS(C)(=O)=O; 31.2; 36.0
COC(=O)CC(=O)CS(C)(=O)=O: COC(O)=CC(O)=CS(C)(=O)=O; 81.3; 87.3
COC(=O)CC(=O)CS(C)(=O)=O: COC(=O)C=C(O)CS(C)(=O)=O; -4.4; -0.7